Calculated bonds broken and formed (isolated molecules, 298.15 K, bond dissociation enthalpies in kcal/mol, from a machine-learned potential, ±0.6 kcal/mol)

CC(Cl)CC#N + BrBr (bromine) → N#CCC(Cl)CBr + Br (hydrogen bromide)
Broken: C-H in CC(Cl)CC#N 102.4, Br-Br in BrBr (bromine) 46.0
Formed: C-Br in N#CCC(Cl)CBr 70.1, H-Br in Br (hydrogen bromide) 87.2
ΔH = 148.4 - 157.3 = -8.9 kcal/mol

CCCOS(=O)(=O)c1ccccc1 + Br (hydrogen bromide) → CCCBr + O=S(=O)(O)c1ccccc1
Broken: C-O in CCCOS(=O)(=O)c1ccccc1 90.0, Br-H in Br (hydrogen bromide) 87.2
Formed: C-Br in CCCBr 71.4, O-H in O=S(=O)(O)c1ccccc1 108.1
ΔH = 177.2 - 179.5 = -2.3 kcal/mol

CSCNc1cccc(C#N)c1 + OO (hydrogen peroxide) → N#Cc1cccc(O)c1 + CSCNO
Broken: C-N in CSCNc1cccc(C#N)c1 101.5, O-O in OO (hydrogen peroxide) 50.1
Formed: C-O in N#Cc1cccc(O)c1 111.9, N-O in CSCNO 62.9
ΔH = 151.6 - 174.8 = -23.2 kcal/mol